# Bond strengths, calculated (isolated molecules, 298.15 K, some bonds left out, ±0.5 kcal/mol)

## CNC1CCSc2ccc(OCc3nc[nH]n3)cc21

bond: radicals formed | bond dissociation enthalpy (kcal/mol)
C-H: CNC1CCSc2ccc(OCc3n[c][nH]n3)cc21 + [H] | 118.6
C-H: CNC1CCSc2c[c]c(OCc3nc[nH]n3)cc21 + [H] | 113.6
C-H: CNC1CCSc2[c]cc(OCc3nc[nH]n3)cc21 + [H] | 113.0
C-H: CNC1CCSc2ccc(OCc3nc[nH]n3)[c]c21 + [H] | 111.3
N-H: CNC1CCSc2ccc(OCC3=N[N]C=N3)cc21 + [H] | 107.9
C-C: [CH2]Oc1ccc2c(c1)C(NC)CCS2 + [c]1nc[nH]n1 | 107.6
C-O: CNC1CCSc2cc[c]cc21 + [O]Cc1nc[nH]n1 | 102.6
C-H: CNC1[CH]CSc2ccc(OCc3nc[nH]n3)cc21 + [H] | 98.8
N-H: C[N]C1CCSc2ccc(OCc3nc[nH]n3)cc21 + [H] | 94.4
C-H: [CH2]NC1CCSc2ccc(OCc3nc[nH]n3)cc21 + [H] | 93.1
C-H: CNC1C[CH]Sc2ccc(OCc3nc[nH]n3)cc21 + [H] | 89.9
C-H: CNC1CCSc2ccc(O[CH]c3nc[nH]n3)cc21 + [H] | 88.7
C-N: [CH3] + [NH]C1CCSc2ccc(OCc3nc[nH]n3)cc21 | 80.9
C-N: C[NH] + [CH]1CCSc2ccc(OCc3nc[nH]n3)cc21 | 68.8
C-O: CNC1CCSc2ccc([O])cc21 + [CH2]c1nc[nH]n1 | 50.5

## CNC1CNC(Cl)C1O

O-H: CNC1CNC(Cl)C1[O] + [H] | 105.1
N-H: CNC1C[N]C(Cl)C1O + [H] | 97.7
C-O: CNC1[CH]C(Cl)NC1 + [OH] | 95.0
C-H: CNC1CN[C](Cl)C1O + [H] | 94.9
N-H: C[N]C1CNC(Cl)C1O + [H] | 94.6
C-H: [CH2]NC1CNC(Cl)C1O + [H] | 94.3
C-H: CNC1CNC(Cl)[C]1O + [H] | 93.9
C-H: CNC1[CH]NC(Cl)C1O + [H] | 91.9
C-H: CN[C]1CNC(Cl)C1O + [H] | 90.5
C-N: C[NH] + OC1[CH]CNC1Cl | 82.8
C-N: [CH3] + [NH]C1CNC(Cl)C1O | 82.0
C-Cl: CNC1CN[CH]C1O + [Cl] | 81.8

## CNC1CNC1S

N-H: CNC1C[N]C1S + [H] | 95.2
C-H: CNC1[CH]NC1S + [H] | 94.7
N-H: C[N]C1CNC1S + [H] | 93.7
C-H: [CH2]NC1CNC1S + [H] | 93.4
C-H: CN[C]1CNC1S + [H] | 92.7
C-H: CNC1CN[C]1S + [H] | 91.1
S-H: CNC1CNC1[S] + [H] | 86.9
C-N: C[NH] + SC1[CH]CN1 | 85.8
C-N: [CH3] + [NH]C1CNC1S | 81.1
C-S: CNC1[CH]NC1 + [SH] | 72.7